**Acidities (calculated, isolated molecules, 298.15 K, machine-learned potential, ±1.8 kJ/mol)**

C#CCC1CCO1:

ion formed	atom	deprotonation enthalpy (kJ/mol)
[C-]#CCC1CCO1	C	1576

CN(C)C=NN:

ion formed	atom	deprotonation enthalpy (kJ/mol)
CN(C)C=N[NH-]	N	1589